# Effects of one substituent, computed (isolated molecules, 298.15 K, from a machine-learned potential, ±0.5 kcal/mol)

## Bond dissociation enthalpy

substituent: molecule, product, bond dissociation enthalpy (kcal/mol)
H: CC(=O)Oc1cccnc1, CC(=O)Oc1c[c]cnc1 + [H], 113.2
methoxycarbonyl: COC(=O)c1ncccc1OC(C)=O, COC(=O)c1nc[c]cc1OC(C)=O + [H], 113.2
acetyl: CC(=O)Oc1cccnc1C(C)=O, CC(=O)Oc1c[c]cnc1C(C)=O + [H], 113.3
tert-butyl: CC(=O)Oc1cccnc1C(C)(C)C, CC(=O)Oc1c[c]cnc1C(C)(C)C + [H], 113.3
benzyl: CC(=O)Oc1cccnc1Cc1ccccc1, CC(=O)Oc1c[c]cnc1Cc1ccccc1 + [H], 113.4
ethyl: CCc1ncccc1OC(C)=O, CCc1nc[c]cc1OC(C)=O + [H], 113.4
isopropyl: CC(=O)Oc1cccnc1C(C)C, CC(=O)Oc1c[c]cnc1C(C)C + [H], 113.4
methyl: CC(=O)Oc1cccnc1C, CC(=O)Oc1c[c]cnc1C + [H], 113.4
formyl: CC(=O)Oc1cccnc1C=O, CC(=O)Oc1c[c]cnc1C=O + [H], 113.4
phenyl: CC(=O)Oc1cccnc1-c1ccccc1, CC(=O)Oc1c[c]cnc1-c1ccccc1 + [H], 113.4
aminomethyl: CC(=O)Oc1cccnc1CN, CC(=O)Oc1c[c]cnc1CN + [H], 113.5
ethynyl: C#Cc1ncccc1OC(C)=O, C#Cc1nc[c]cc1OC(C)=O + [H], 113.5
vinyl: C=Cc1ncccc1OC(C)=O, C=Cc1nc[c]cc1OC(C)=O + [H], 113.6
carbamoyl: CC(=O)Oc1cccnc1C(N)=O, CC(=O)Oc1c[c]cnc1C(N)=O + [H], 113.6
cyclopropyl: CC(=O)Oc1cccnc1C1CC1, CC(=O)Oc1c[c]cnc1C1CC1 + [H], 113.7
trifluoromethyl: CC(=O)Oc1cccnc1C(F)(F)F, CC(=O)Oc1c[c]cnc1C(F)(F)F + [H], 113.7
cyano: CC(=O)Oc1cccnc1C#N, CC(=O)Oc1c[c]cnc1C#N + [H], 113.7
methylsulfonyl: CC(=O)Oc1cccnc1S(C)(=O)=O, CC(=O)Oc1c[c]cnc1S(C)(=O)=O + [H], 113.8
hydroxymethyl: CC(=O)Oc1cccnc1CO, CC(=O)Oc1c[c]cnc1CO + [H], 114.0
methylthio: CSc1ncccc1OC(C)=O, CSc1nc[c]cc1OC(C)=O + [H], 114.0
bromo: CC(=O)Oc1cccnc1Br, CC(=O)Oc1c[c]cnc1Br + [H], 114.0
carboxy: CC(=O)Oc1cccnc1C(=O)O, CC(=O)Oc1c[c]cnc1C(=O)O + [H], 114.0
mercapto: CC(=O)Oc1cccnc1S, CC(=O)Oc1c[c]cnc1S + [H], 114.0
dimethylamino: CC(=O)Oc1cccnc1N(C)C, CC(=O)Oc1c[c]cnc1N(C)C + [H], 114.1
chloro: CC(=O)Oc1cccnc1Cl, CC(=O)Oc1c[c]cnc1Cl + [H], 114.1
acetoxy: CC(=O)Oc1cccnc1OC(C)=O, CC(=O)Oc1c[c]cnc1OC(C)=O + [H], 114.2
nitro: CC(=O)Oc1cccnc1[N+](=O)[O-], CC(=O)Oc1c[c]cnc1[N+](=O)[O-] + [H], 114.2
amino: CC(=O)Oc1cccnc1N, CC(=O)Oc1c[c]cnc1N + [H], 114.4
acetamido: CC(=O)Nc1ncccc1OC(C)=O, CC(=O)Nc1nc[c]cc1OC(C)=O + [H], 114.5
methoxy: COc1ncccc1OC(C)=O, COc1nc[c]cc1OC(C)=O + [H], 114.5
fluoro: CC(=O)Oc1cccnc1F, CC(=O)Oc1c[c]cnc1F + [H], 114.6
hydroxy: CC(=O)Oc1cccnc1O, CC(=O)Oc1c[c]cnc1O + [H], 114.7

## Deprotonation enthalpy

substituent: molecule, product, deprotonation enthalpy (kcal/mol)
fluoro: CSCOC(=O)C(O)F, CSCOC(=O)C([O-])F, 341.2
cyano: CSCOC(=O)C(O)C#N, CSCOC(=O)C([O-])C#N, 349.2
hydroxy: CSCOC(=O)C(O)O, CSCOC(=O)C([O-])O, 349.3
trifluoromethyl: CSCOC(=O)C(O)C(F)(F)F, CSCOC(=O)C([O-])C(F)(F)F, 349.3
formyl: CSCOC(=O)C(O)C=O, CSCOC(=O)C([O-])C=O, 351.1
carbamoyl: CSCOC(=O)C(O)C(N)=O, CSCOC(=O)C([O-])C(N)=O, 352.1
methoxy: COC(O)C(=O)OCSC, COC([O-])C(=O)OCSC, 352.3
hydroxymethyl: CSCOC(=O)C(O)CO, CSCOC(=O)C([O-])CO, 353.6
ethynyl: C#CC(O)C(=O)OCSC, C#CC([O-])C(=O)OCSC, 356.0
amino: CSCOC(=O)C(N)O, CSCOC(=O)C(N)[O-], 356.5
phenyl: CSCOC(=O)C(O)c1ccccc1, CSCOC(=O)C([O-])c1ccccc1, 357.0
aminomethyl: CSCOC(=O)C(O)CN, CSCOC(=O)C([O-])CN, 357.1
acetyl: CSCOC(=O)C(O)C(C)=O, CSCOC(=O)C([O-])C(C)=O, 357.2
dimethylamino: CSCOC(=O)C(O)N(C)C, CSCOC(=O)C([O-])N(C)C, 357.7
methoxycarbonyl: COC(=O)C(O)C(=O)OCSC, COC(=O)C([O-])C(=O)OCSC, 358.1
tert-butyl: CSCOC(=O)C(O)C(C)(C)C, CSCOC(=O)C([O-])C(C)(C)C, 359.0
cyclopropyl: CSCOC(=O)C(O)C1CC1, CSCOC(=O)C([O-])C1CC1, 359.6
benzyl: CSCOC(=O)C(O)Cc1ccccc1, CSCOC(=O)C([O-])Cc1ccccc1, 359.9
isopropyl: CSCOC(=O)C(O)C(C)C, CSCOC(=O)C([O-])C(C)C, 360.4
ethyl: CCC(O)C(=O)OCSC, CCC([O-])C(=O)OCSC, 361.4
methyl: CSCOC(=O)C(C)O, CSCOC(=O)C(C)[O-], 362.6
H: CSCOC(=O)CO, CSCOC(=O)C[O-], 364.3
vinyl: C=CC(O)C(=O)OCSC, C=CC([O-])C(=O)OCSC, 364.8

## Proton affinity

substituent: molecule, product, proton affinity (kcal/mol)
nitro: O=[N+]([O-])c1nc(C2CC2)co1, O=[N+]([O-])c1[nH+]c(C2CC2)co1, 199.8
cyano: N#Cc1nc(C2CC2)co1, N#Cc1[nH+]c(C2CC2)co1, 203.3
trifluoromethyl: FC(F)(F)c1nc(C2CC2)co1, FC(F)(F)c1[nH+]c(C2CC2)co1, 207.1
fluoro: Fc1nc(C2CC2)co1, Fc1[nH+]c(C2CC2)co1, 209.2
methylsulfonyl: CS(=O)(=O)c1nc(C2CC2)co1, CS(=O)(=O)c1[nH+]c(C2CC2)co1, 210.2
formyl: O=Cc1nc(C2CC2)co1, O=Cc1[nH+]c(C2CC2)co1, 212.5
carboxy: O=C(O)c1nc(C2CC2)co1, O=C(O)c1[nH+]c(C2CC2)co1, 212.6
chloro: Clc1nc(C2CC2)co1, Clc1[nH+]c(C2CC2)co1, 213.8
acetyl: CC(=O)c1nc(C2CC2)co1, CC(=O)c1[nH+]c(C2CC2)co1, 214.8
carbamoyl: NC(=O)c1nc(C2CC2)co1, NC(=O)c1[nH+]c(C2CC2)co1, 215.2
bromo: Brc1nc(C2CC2)co1, Brc1[nH+]c(C2CC2)co1, 215.3
H: c1nc(C2CC2)co1, c1[nH+]c(C2CC2)co1, 215.8
methoxycarbonyl: COC(=O)c1nc(C2CC2)co1, COC(=O)c1[nH+]c(C2CC2)co1, 216.9
ethynyl: C#Cc1nc(C2CC2)co1, C#Cc1[nH+]c(C2CC2)co1, 217.7
hydroxy: Oc1nc(C2CC2)co1, Oc1[nH+]c(C2CC2)co1, 218.1
mercapto: Sc1nc(C2CC2)co1, Sc1[nH+]c(C2CC2)co1, 219.8
methylthio: CSc1nc(C2CC2)co1, CSc1[nH+]c(C2CC2)co1, 220.7
methoxy: COc1nc(C2CC2)co1, COc1[nH+]c(C2CC2)co1, 221.2
acetoxy: CC(=O)Oc1nc(C2CC2)co1, CC(=O)Oc1[nH+]c(C2CC2)co1, 222.1
ethyl: CCc1nc(C2CC2)co1, CCc1[nH+]c(C2CC2)co1, 222.3
hydroxymethyl: OCc1nc(C2CC2)co1, OCc1[nH+]c(C2CC2)co1, 222.6
vinyl: C=Cc1nc(C2CC2)co1, C=Cc1[nH+]c(C2CC2)co1, 222.8
methyl: Cc1nc(C2CC2)co1, Cc1[nH+]c(C2CC2)co1, 223.0
isopropyl: CC(C)c1nc(C2CC2)co1, CC(C)c1[nH+]c(C2CC2)co1, 223.1
phenyl: c1ccc(-c2nc(C3CC3)co2)cc1, c1ccc(-c2[nH+]c(C3CC3)co2)cc1, 223.4
amino: Nc1nc(C2CC2)co1, Nc1[nH+]c(C2CC2)co1, 224.3
tert-butyl: CC(C)(C)c1nc(C2CC2)co1, CC(C)(C)c1[nH+]c(C2CC2)co1, 224.9
aminomethyl: NCc1nc(C2CC2)co1, NCc1[nH+]c(C2CC2)co1, 225.7
cyclopropyl: c1oc(C2CC2)nc1C1CC1, c1oc(C2CC2)[nH+]c1C1CC1, 226.1
benzyl: c1ccc(Cc2nc(C3CC3)co2)cc1, c1ccc(Cc2[nH+]c(C3CC3)co2)cc1, 226.2
acetamido: CC(=O)Nc1nc(C2CC2)co1, CC(=O)Nc1[nH+]c(C2CC2)co1, 227.4
dimethylamino: CN(C)c1nc(C2CC2)co1, CN(C)c1[nH+]c(C2CC2)co1, 230.8